**Isomers (computed, isolated molecules, 298.15 K)**

C14H21FN5O3P (±0.3 kcal/mol):

isomer: relative enthalpy (kcal/mol)
- CNc1nn[nH]c1CC[C@H](C(=O)OC)c1onc([P@@](C)CF)c1C: 0.0
- CNc1nn[nH]c1CC[C@H](C(=O)OC)c1onc([P@](C)CF)c1C: 1.0

C5H10O4 (±0.4 kcal/mol):

- COC(=O)C[C@H](O)CO: 0.0
- O=C(CCO)[C@H](O)CO: 11.7
- O=C[C@H](O)[C@H](O)CCO: 14.8
- COC[C@H](O)[C@H](O)C=O: 25.1

C4H5ClO2S (±0.18 kcal/mol):

- O=C1O[C@H](Cl)C[C@H]1S: 0.0
- O=C1O[C@H](Cl)C[C@@H]1S: 1.4

C11H12N2O (±0.2 kcal/mol):

- CC#C/C(Cc1ccc(N)cc1)=N\O: 0.0
- CC#C/C(Cc1ccc(N)cc1)=N/O: 1.0

C13H22F2N2O2S2 (±0.3 kcal/mol):

- C=C[C@H]1C[C@H](S(N)(=O)=O)[C@@H](F)CN[C@H]2CC[C@@](F)(SC)[C@H]12: 0.0
- C=C[C@H]1C[C@H](S(N)(=O)=O)[C@@H](F)CN[C@H]2CC[C@](F)(SC)[C@H]12: 0.1
- C=C[C@H]1C[C@H](S(N)(=O)=O)[C@H](F)CN[C@H]2CC[C@@](F)(SC)[C@H]12: 0.4
- C=C[C@H]1C[C@H](S(N)(=O)=O)[C@H](F)CN[C@H]2CC[C@](F)(SC)[C@@H]12: 2.2

C15H18O (±0.3 kcal/mol):

- C=C[C@H]1C=CCC[C@@H]1c1ccc(OC)cc1: 0.0
- C=C[C@H]1C=CCC[C@H]1c1ccc(OC)cc1: 0.6